Proton affinities (computed, gas phase, 298.15 K, from a machine-learned potential, ±0.5 kcal/mol):

CCC1COC(c2ccccc2)C1:

{"ion_formed": "CCC1C[OH+]C(c2ccccc2)C1", "atom": "O", "proton_affinity_kcal_per_mol": 206.7}

CN(C)C1CC(Br)CO1:

{"ion_formed": "C[NH+](C)C1CC(Br)CO1", "atom": "N", "proton_affinity_kcal_per_mol": 226.2}

CN(C)C1CC(C(C)(C)C)CO1:

{"ion_formed": "C[NH+](C)C1CC(C(C)(C)C)CO1", "atom": "N", "proton_affinity_kcal_per_mol": 232.3}

CN(C)C1CC(CO)CO1:

{"ion_formed": "C[NH+](C)C1CC(CO)CO1", "atom": "N", "proton_affinity_kcal_per_mol": 239.9}

CN(C)C1CC(F)CO1:

{"ion_formed": "C[NH+](C)C1CC(F)CO1", "atom": "N", "proton_affinity_kcal_per_mol": 231.3}

CN(C)C1CC(N)CO1:

{"ion_formed": "C[NH+](C)C1CC(N)CO1", "atom": "N", "proton_affinity_kcal_per_mol": 232.2}

CN(C)C1CC(O)CO1:

{"ion_formed": "C[NH+](C)C1CC(O)CO1", "atom": "N", "proton_affinity_kcal_per_mol": 234.5}

CN(C)C1CC(c2ccccc2)CO1:

{"ion_formed": "C[NH+](C)C1CC(c2ccccc2)CO1", "atom": "N", "proton_affinity_kcal_per_mol": 235.7}